## Geometry, calculated (isolated molecules, Å, at the energy minimum)

46
C14H26N2O4
C -1.5683 0.5522 1.4269
C 1.6232 -2.3936 0.9617
H 1.6014 -3.3204 1.5330
H 2.2913 -2.5975 -1.1356
C 0.1372 0.4468 -3.8441
H 1.3971 2.2188 2.7997
C 0.3805 -1.6013 -0.9748
O 1.0347 -0.1187 1.6561
H -2.0616 1.6959 -2.5467
H -2.7952 -1.4059 -1.0869
H 0.3620 0.8810 -4.8171
C 1.4157 0.0797 3.0098
N -1.0319 0.5583 -1.1014
H 0.5217 0.0180 3.6381
C -1.8622 1.7007 -1.4750
H 1.1943 1.1654 0.3488
H 0.0158 -1.7506 2.3323
C 0.6335 1.3521 -2.7291
C 0.3775 0.7880 -1.3371
H 2.1059 -0.7134 3.3152
C 2.0778 1.4315 3.1206
H -3.5990 -0.0275 -0.3250
C -0.4862 -1.4067 0.2543
H 0.6276 -0.5240 -3.7893
H 0.2078 2.3514 -2.8039
C -1.4471 -0.2072 0.0854
H 2.3645 1.6259 4.1527
H -2.8118 1.6583 -0.9552
H -0.6706 2.2422 0.7391
H -0.9378 0.2834 -3.7837
H -0.1923 -1.8845 -1.8605
H 2.9701 1.4743 2.4984
N -1.3266 1.8877 1.4200
C -2.8414 -0.7951 -0.1861
O 1.1152 -0.4119 -1.2208
H -1.3304 2.3189 2.3290
H 1.7149 1.4653 -2.7883
H 2.5874 -1.9195 1.1356
C 1.3828 -2.6567 -0.5404
O 0.9549 1.7052 -0.4235
O -1.9613 -0.0413 2.4190
C 0.5137 -1.4239 1.4193
H 0.9419 -3.6421 -0.6934
H -1.4007 2.6573 -1.2194
H -1.0880 -2.3103 0.3797
H -3.1380 -1.4062 0.6624
SMILES: CCO[C@@H]1CC[C@@H]2O[C@@](O)(CC)N(C)[C@](C)(C(N)=O)[C@@H]21

46
C14H26N2O4
C 0.4558 -3.5976 -1.4413
C -0.1866 0.1555 -0.9611
H -1.2462 1.0782 1.5318
H 0.5626 2.6180 -0.6195
O 2.0043 -1.7892 -1.2500
N 0.8463 2.3071 -1.5394
H 0.0396 3.1361 3.2063
N -0.3113 -1.2417 -1.4176
O 0.6317 -2.2935 0.4833
H -2.2583 0.1974 -0.3836
H -0.1844 4.9470 0.7492
O 1.4618 0.4892 -2.7205
C 0.5229 -1.0427 2.5648
C 0.3604 0.4705 2.8526
C -1.5804 0.7947 -0.9912
O 0.2890 2.4086 1.2911
H -1.2955 -2.2784 -2.9586
H 1.5709 -1.3357 2.5943
H -1.1881 -0.5423 -3.1832
H 1.5891 2.8105 -1.9940
H -0.0213 -1.6699 3.2670
H -1.3777 3.2572 2.1542
H -1.7187 -3.6186 -1.3679
C 0.1503 4.7317 1.7629
H 0.5800 -3.6118 -2.5227
H -1.5584 1.8133 -0.6097
H 1.2827 -4.1730 -1.0261
H -0.3194 0.6670 3.6793
H -1.0630 -1.3374 1.1186
H 1.4605 0.1883 0.4566
H 1.9544 -1.1195 -1.9494
C -0.8713 -4.2064 -1.0176
H -0.9303 -4.2605 0.0672
C 0.6866 -2.1807 -0.9298
H -0.2752 5.4797 2.4299
C -0.6464 -1.4142 -2.8315
H -1.9777 0.8349 -2.0023
C 0.3688 0.1164 0.4799
C 0.7889 0.9857 -1.8267
H 0.2287 -1.5246 -3.4721
H -0.9719 -5.2155 -1.4157
C 0.0277 -1.2094 1.1321
H 1.2347 4.8151 1.7972
C -0.1499 1.0829 1.5333
H 1.3201 0.9272 3.0951
C -0.2861 3.3506 2.1849
SMILES: CCO[C@@H]1CC[C@@H]2O[C@@](O)(CC)N(C)[C@](C)(C(N)=O)[C@H]21